**Geometry and vibrations, calculated (isolated molecules, Å, at the energy minimum)**

**CC(C)[C@H]1C(=O)NC(=O)[C@H]1[S@](C)=O, C8H13NO3S**

Vibrational wavenumbers, cm⁻¹: 52, 73, 101, 136, 139, 172, 188, 219, 237, 245, 261, 274, 297, 342, 364, 407, 416, 465, 547, 607, 639, 654, 701, 739, 742, 773, 861, 885, 936, 948, 961, 969, 980, 987, 1093, 1102, 1113, 1144, 1177, 1211, 1223, 1248, 1269, 1318, 1334, 1356, 1376, 1380, 1389, 1415, 1431, 1463, 1469, 1494, 1503, 1517, 1518, 1792, 1835, 3030, 3041, 3045, 3048, 3062, 3103, 3110, 3116, 3118, 3129, 3152, 3170, 3617
Zero-point energy: 552 kJ/mol
Entropy at 298.15 K (vibrations below 60 cm^-1 counted as 60): 481.3 J/(mol K)
Rotational constants (GHz): 1.012, 0.633, 0.463

26
CC(C)[C@H]1C(=O)NC(=O)[C@H]1[S@](C)=O C8H13NO3S
C -1.13 1.52 -0.80
C -0.53 1.30 0.58
C -1.37 1.97 1.66
C -0.33 -0.20 0.92
C -1.62 -0.96 0.65
O -2.66 -0.91 1.26
N -1.44 -1.70 -0.51
C -0.15 -1.68 -1.00
O 0.21 -2.19 -2.04
C 0.69 -0.95 0.04
S 2.03 0.09 -0.63
C 3.05 -1.25 -1.24
O 2.71 0.63 0.57
H -2.16 1.16 -0.84
H -1.16 2.59 -1.02
H -0.56 1.04 -1.59
H 0.47 1.75 0.61
H -1.47 3.03 1.44
H -0.91 1.87 2.64
H -2.37 1.53 1.71
H -0.07 -0.29 1.97
H -2.18 -2.20 -0.96
H 1.20 -1.71 0.64
H 3.94 -0.78 -1.64
H 2.50 -1.79 -2.01
H 3.31 -1.89 -0.40

**CC(C)[C@H]1C(=O)NC(=O)[C@H]1[S@@](C)=O, C8H13NO3S**

Vibrational wavenumbers, cm⁻¹: 49, 64, 94, 126, 151, 174, 183, 208, 228, 239, 259, 294, 318, 339, 383, 391, 424, 461, 558, 581, 631, 648, 673, 702, 744, 773, 852, 892, 931, 941, 955, 975, 986, 1005, 1043, 1107, 1141, 1159, 1182, 1200, 1207, 1234, 1288, 1302, 1342, 1356, 1358, 1382, 1396, 1407, 1426, 1453, 1465, 1493, 1500, 1512, 1525, 1793, 1840, 3003, 3028, 3030, 3048, 3048, 3100, 3106, 3119, 3122, 3151, 3163, 3171, 3625
Zero-point energy: 551 kJ/mol
Entropy at 298.15 K (vibrations below 60 cm^-1 counted as 60): 483.3 J/(mol K)
Rotational constants (GHz): 0.983, 0.655, 0.498

26
CC(C)[C@H]1C(=O)NC(=O)[C@H]1[S@@](C)=O C8H13NO3S
C 0.13 -2.32 -0.61
C 0.74 -1.38 0.42
C 1.16 -2.18 1.65
C -0.26 -0.29 0.79
C 0.20 0.77 1.78
O 0.97 0.67 2.70
N -0.52 1.92 1.49
C -1.23 1.87 0.32
O -1.97 2.73 -0.10
C -0.85 0.57 -0.35
S 0.46 0.92 -1.59
C -0.47 2.02 -2.66
O 1.47 1.74 -0.88
H -0.77 -2.79 -0.21
H 0.84 -3.11 -0.86
H -0.14 -1.82 -1.54
H 1.63 -0.90 -0.01
H 0.29 -2.66 2.09
H 1.63 -1.55 2.40
H 1.86 -2.96 1.35
H -1.11 -0.78 1.28
H -0.46 2.76 2.06
H -1.70 0.12 -0.88
H -1.30 1.46 -3.09
H -0.83 2.88 -2.10
H 0.22 2.31 -3.44

**CC(C)[C@H]1C(=O)NC(=O)[C@@H]1[S@@](C)=O, C8H13NO3S**

Vibrational wavenumbers, cm⁻¹: 38, 61, 80, 123, 130, 144, 180, 222, 230, 241, 247, 270, 303, 332, 361, 394, 440, 499, 571, 606, 622, 660, 666, 705, 732, 841, 855, 892, 935, 945, 964, 968, 983, 1006, 1038, 1113, 1129, 1159, 1177, 1197, 1211, 1250, 1288, 1321, 1335, 1356, 1367, 1378, 1392, 1415, 1434, 1462, 1471, 1487, 1502, 1510, 1516, 1792, 1840, 3030, 3038, 3042, 3053, 3061, 3098, 3102, 3110, 3117, 3128, 3152, 3164, 3617
Zero-point energy: 551 kJ/mol
Entropy at 298.15 K (vibrations below 60 cm^-1 counted as 60): 488.7 J/(mol K)
Rotational constants (GHz): 0.895, 0.634, 0.483

26
CC(C)[C@H]1C(=O)NC(=O)[C@@H]1[S@@](C)=O C8H13NO3S
C 0.05 2.31 0.84
C -0.29 0.97 1.49
C -1.79 0.70 1.44
C 0.54 -0.16 0.87
C 0.29 -1.47 1.60
O 0.45 -1.69 2.77
N -0.20 -2.39 0.69
C -0.34 -1.90 -0.59
O -0.78 -2.52 -1.53
C 0.21 -0.49 -0.59
S 1.74 -0.42 -1.60
C 0.93 -0.43 -3.20
O 2.29 0.94 -1.40
H -0.47 3.12 1.34
H -0.24 2.33 -0.21
H 1.12 2.51 0.87
H 0.02 1.01 2.54
H -2.33 1.50 1.93
H -2.15 0.64 0.42
H -2.04 -0.24 1.95
H 1.59 0.09 0.98
H -0.46 -3.33 0.94
H -0.50 0.20 -1.05
H 0.29 -1.31 -3.27
H 1.71 -0.45 -3.95
H 0.35 0.49 -3.28

**C=CO[C@H](/C=C/OC(C)=O)OC(C)=O, C9H12O5**

Vibrational wavenumbers, cm⁻¹: 23, 32, 47, 58, 70, 83, 87, 101, 140, 179, 186, 239, 250, 283, 332, 350, 456, 483, 526, 550, 595, 604, 647, 650, 670, 715, 848, 864, 917, 943, 963, 970, 980, 995, 1013, 1035, 1071, 1072, 1073, 1162, 1192, 1223, 1253, 1277, 1290, 1328, 1359, 1363, 1410, 1412, 1441, 1456, 1480, 1480, 1487, 1487, 1682, 1737, 1798, 1827, 3067, 3067, 3109, 3142, 3143, 3176, 3183, 3186, 3204, 3218, 3221, 3271
Zero-point energy: 534 kJ/mol
Entropy at 298.15 K (vibrations below 60 cm^-1 counted as 60): 539.1 J/(mol K)
Rotational constants (GHz): 1.106, 0.312, 0.277

26
C=CO[C@H](/C=C/OC(C)=O)OC(C)=O C9H12O5
C -0.13 -2.66 2.63
C -1.30 -2.37 2.06
O -1.55 -1.52 1.02
C -0.44 -0.85 0.48
C -0.94 0.25 -0.38
C -0.48 1.49 -0.20
O -0.91 2.50 -1.02
C -0.50 3.77 -0.71
C -1.00 4.73 -1.73
O 0.17 4.03 0.25
O 0.25 -1.81 -0.34
C 1.60 -1.84 -0.24
C 2.17 -2.90 -1.13
O 2.24 -1.11 0.48
H -0.13 -3.34 3.46
H 0.81 -2.25 2.31
H -2.23 -2.80 2.40
H 0.23 -0.50 1.25
H -1.66 0.02 -1.15
H 0.24 1.77 0.56
H -0.82 5.75 -1.39
H -2.06 4.57 -1.91
H -0.47 4.56 -2.67
H 1.78 -3.87 -0.83
H 1.86 -2.72 -2.16
H 3.25 -2.89 -1.05

**C=CO[C@H](/C=C\OC(C)=O)OC(C)=O, C9H12O5**

Vibrational wavenumbers, cm⁻¹: 15, 28, 44, 54, 65, 86, 89, 108, 133, 180, 183, 231, 262, 274, 378, 393, 462, 501, 562, 594, 599, 607, 646, 650, 676, 715, 784, 864, 926, 944, 967, 973, 978, 996, 1001, 1036, 1068, 1073, 1073, 1100, 1190, 1221, 1247, 1254, 1292, 1358, 1368, 1373, 1411, 1413, 1449, 1461, 1480, 1480, 1486, 1487, 1682, 1733, 1797, 1825, 3067, 3067, 3136, 3142, 3143, 3175, 3182, 3187, 3214, 3218, 3239, 3270
Zero-point energy: 535 kJ/mol
Entropy at 298.15 K (vibrations below 60 cm^-1 counted as 60): 535.4 J/(mol K)
Rotational constants (GHz): 0.959, 0.400, 0.356

26
C=CO[C@H](/C=C\OC(C)=O)OC(C)=O C9H12O5
C 0.12 2.27 -2.26
C 1.04 2.66 -1.39
O 1.50 2.00 -0.30
C 0.93 0.75 -0.03
C 1.30 0.36 1.35
C 0.43 -0.10 2.24
O -0.90 -0.21 1.90
C -1.72 -0.85 2.79
C -3.12 -0.89 2.24
O -1.35 -1.30 3.83
O 1.52 -0.19 -0.95
C 0.70 -1.05 -1.57
C 1.48 -1.93 -2.50
O -0.49 -1.09 -1.40
H -0.41 1.33 -2.21
H -0.14 2.95 -3.06
H 1.55 3.61 -1.48
H -0.14 0.76 -0.18
H 2.34 0.45 1.64
H 0.67 -0.42 3.24
H -3.47 0.13 2.08
H -3.11 -1.39 1.28
H -3.76 -1.41 2.94
H 0.80 -2.63 -2.99
H 2.24 -2.47 -1.94
H 1.98 -1.32 -3.24

**NCc1cccc(C(=O)OCF)c1, C9H10FNO2**

Vibrational wavenumbers, cm⁻¹: 30, 42, 59, 95, 140, 162, 179, 250, 278, 299, 354, 415, 430, 486, 496, 571, 606, 686, 702, 761, 788, 830, 850, 872, 936, 959, 998, 1010, 1018, 1054, 1078, 1083, 1113, 1140, 1178, 1186, 1194, 1217, 1290, 1309, 1321, 1339, 1349, 1421, 1462, 1483, 1513, 1519, 1524, 1634, 1656, 1663, 1799, 3002, 3059, 3107, 3181, 3190, 3191, 3206, 3225, 3504, 3594
Zero-point energy: 479 kJ/mol
Entropy at 298.15 K (vibrations below 60 cm^-1 counted as 60): 462.2 J/(mol K)
Rotational constants (GHz): 2.054, 0.357, 0.320

23
NCc1cccc(C(=O)OCF)c1 C9H10FNO2
N 0.12 -3.17 -2.40
C 0.68 -1.83 -2.33
C -0.05 -0.99 -1.32
C -1.45 -1.03 -1.25
C -2.13 -0.24 -0.33
C -1.44 0.59 0.54
C -0.05 0.63 0.48
C 0.76 1.48 1.38
O 1.96 1.56 1.37
O -0.02 2.20 2.23
C 0.67 3.00 3.15
F 1.03 2.24 4.23
C 0.64 -0.16 -0.45
H 0.57 -3.70 -3.14
H 0.29 -3.66 -1.54
H 0.57 -1.37 -3.32
H 1.75 -1.80 -2.10
H -1.99 -1.69 -1.91
H -3.21 -0.29 -0.28
H -1.96 1.20 1.26
H -0.03 3.76 3.49
H 1.58 3.40 2.71
H 1.72 -0.11 -0.47